Computed bonds broken and formed (gas phase, 298.15 K, bond dissociation enthalpies in kJ/mol, from a machine-learned potential, ±1.9 kJ/mol)

COC(=O)C(C)Cl + Br → COC(=O)C(C)Br + Cl
Broken: C-Cl in COC(=O)C(C)Cl 312.9, Br-H in Br 364.7
Formed: C-Br in COC(=O)C(C)Br 257.0, Cl-H in Cl 431.1
ΔH = 677.6 - 688.1 = -10.5 kJ/mol